Bonds broken and formed (calculated, isolated molecules, 298.15 K, bond dissociation enthalpies in kcal/mol, from a machine-learned potential, ±0.5 kcal/mol)

COC(CO)c1ccncc1 + C (methane) → COC (dimethyl ether) + OCCc1ccncc1: ΔH 9.1 kcal/mol
  broken: O-C in COC(CO)c1ccncc1 78.6, C-H in C (methane) 104.7
  formed: O-C in COC (dimethyl ether) 83.5, C-H in OCCc1ccncc1 90.7

COC(CS)Cc1ccns1 + [H][H] (hydrogen) → COCCS + Cc1ccns1: ΔH -6.2 kcal/mol
  broken: C-C in COC(CS)Cc1ccns1 72.4, H-H in [H][H] (hydrogen) 104.1
  formed: C-H in COCCS 93.8, C-H in Cc1ccns1 88.9